**Isomers (calculated, gas phase, 298.15 K)**

C9H10N6O (±0.3 kcal/mol):

| isomer | ΔH relative to the lowest isomer listed (kcal/mol) |
| --- | --- |
| OC[C@H](/N=C/c1cncnc1)c1c[nH]nn1 | 0.0 |
| OC[C@H](/N=C\c1cncnc1)c1c[nH]nn1 | 4.3 |

C13H17NO2 (±0.3 kcal/mol):

| isomer | ΔH relative to the lowest isomer listed (kcal/mol) |
| --- | --- |
| Cc1ccc(/C=C/N(C)CCC(=O)O)cc1 | 0.0 |
| Cc1ccc(/C=C\N(C)CCC(=O)O)cc1 | 4.2 |

C6H15N3O (±0.5 kcal/mol):

| isomer | ΔH relative to the lowest isomer listed (kcal/mol) |
| --- | --- |
| CC(C)(C)NC(=O)NCN | 0.0 |
| C[C@H](N)C(=O)NCN(C)C | 19.2 |
| CC(C)NC(=O)NN(C)C | 27.6 |
| CO[C@H]1NCNC[C@@H]1CN | 40.0 |
| NCNC[C@H]1CNCOC1 | 40.7 |
| NN[C@]1(CCO)CCNC1 | 53.4 |
| NC[C@H]1COCC[C@H]1NN | 54.5 |
| CN(C)[C@H]1C[C@H](NO)[C@@H]1N | 84.3 |

C5H8N4O3S (±0.6 kcal/mol):

| isomer | ΔH relative to the lowest isomer listed (kcal/mol) |
| --- | --- |
| CS(=O)(=O)CC(=O)n1ncnc1N | 0.0 |
| CS(=O)(=O)CC(=O)Nc1c[nH]nn1 | 14.9 |
| CN(CN(O)C(=O)O)c1ncns1 | 16.2 |
| C=C(OCS(N)(=O)=O)c1ncn[nH]1 | 27.1 |
| C=C(Cn1nnnc1O)S(C)(=O)=O | 48.8 |
| NCS(=O)(=O)c1nccnc1NO | 50.8 |
| CS(=O)(=O)/C(=C/NN)c1ncon1 | 57.9 |
| CC(=O)[C@](O)(CN)Sc1nnon1 | 62.5 |